Isomers (calculated, isolated molecules, 298.15 K, machine-learned potential, ±1.3 kJ/mol):

C13H17NO3

| isomer | ΔH relative to the lowest isomer listed (kJ/mol) |
| --- | --- |
| CO[C@H]1CC[C@@H](c2ccc([N+](=O)[O-])cc2)CC1 | 0.0 |
| CO[C@H]1CC[C@H](c2ccc([N+](=O)[O-])cc2)CC1 | 1.5 |

C13H8F3N5O3

| isomer | ΔH relative to the lowest isomer listed (kJ/mol) |
| --- | --- |
| FC(F)(F)Oc1nonc1NO/C=N/c1ccc2cccnc2c1 | 0.0 |
| FC(F)(F)Oc1nonc1NO/C=N\c1ccc2cccnc2c1 | 11.8 |

C12H20N2O2S

| isomer | ΔH relative to the lowest isomer listed (kJ/mol) |
| --- | --- |
| O=C(NC1CCCC1)[C@@H]1CCO[C@@H]2CSN[C@@H]21 | 0.0 |
| O=C(NC1CCCC1)[C@@H]1CCO[C@@H]2CSN[C@H]21 | 9.1 |
| O=C(NC1CCCC1)[C@@H]1CCO[C@H]2CSN[C@H]21 | 12.7 |
| O=C(NC1CCCC1)[C@@H]1CCO[C@H]2CSN[C@@H]21 | 17.1 |

C10H16O

| isomer | ΔH relative to the lowest isomer listed (kJ/mol) |
| --- | --- |
| C=C[C@@H]1CCCC[C@H]1C(C)=O | 0.0 |
| C=C[C@H]1CC[C@H](C(C)=O)CC1 | 1.0 |
| C=C[C@@H]1CCC[C@H](C(C)=O)C1 | 1.2 |
| CC(=O)[C@@H]1CCC[C@H]1C1CC1 | 45.4 |
| CC(=O)[C@@H]1CC[C@@H](C2CC2)C1 | 46.5 |
| O=C[C@@H]1CCC[C@H](C2CC2)C1 | 51.5 |
| O=C[C@@H]1CCCC[C@H]1C1CC1 | 53.5 |
| C=C[C@@H](C)C[C@@H](C=C)C(C)=O | 80.8 |
| C=CCC[C@@H](C=C)CC(C)=O | 86.9 |
| CC(=O)C[C@@H]1C[C@H]1C1CCC1 | 125.5 |
| C=C[C@@H](C)C[C@H](C=C)[C@H]1CO1 | 204.4 |
| C1CC([C@@H]2O[C@H]2C2CCC2)C1 | 224.9 |